# Computed vibrations of N[C@@H]1CC[C@@H](Br)[C@@H]([C@H](Sc2cc[nH]n2)C(=O)c2ccnnc2)C1, C15H18BrN5OS (gas phase, harmonic)

Vibrational wavenumbers, cm⁻¹: 14, 21, 28, 35, 42, 58, 81, 96, 104, 115, 134, 157, 178, 190, 220, 259, 277, 305, 312, 339, 357, 370, 386, 387, 401, 435, 498, 504, 520, 552, 568, 622, 643, 662, 670, 700, 708, 724, 765, 772, 774, 805, 821, 848, 876, 883, 891, 915, 937, 941, 965, 969, 989, 996, 1004, 1008, 1046, 1065, 1067, 1081, 1096, 1097, 1103, 1110, 1124, 1127, 1168, 1178, 1198, 1204, 1212, 1224, 1245, 1260, 1274, 1289, 1306, 1317, 1327, 1346, 1364, 1372, 1381, 1385, 1392, 1401, 1409, 1428, 1428, 1474, 1478, 1481, 1491, 1493, 1545, 1587, 1626, 1658, 1736, 2986, 3031, 3035, 3041, 3044, 3082, 3086, 3087, 3103, 3116, 3194, 3196, 3223, 3266, 3284, 3489, 3574, 3678
Zero-point energy: 204.3 kcal/mol
Entropy at 298.15 K (vibrations below 60 cm^-1 counted as 60): 646.7 J/(mol K)
Rotational constants (GHz): 0.237, 0.182, 0.117